Enthalpies of isomers (calculated, isolated molecules, 298.15 K)

C9H10ClNO2S (±3 kJ/mol):

isomer: relative enthalpy (kJ/mol)
CS(=O)(=O)C/N=C/c1ccc(Cl)cc1: 0
CS(=O)(=O)/C=N/Cc1ccc(Cl)cc1: 40
O=[N+]([O-])c1ccc([C@@H](Cl)CCS)cc1: 172

C10H9F3N2O2 (±3 kJ/mol):

NC(=O)c1cccc(NC(=O)CC(F)(F)F)c1: 0
Nc1ccc([C@@H]2C(=O)N[C@H]2OC(F)(F)F)cc1: 118
CC(=O)Oc1cc(C(F)(F)F)nc(C2CC2)n1: 161
C/N=C(\CC(F)(F)F)c1ccc([N+](=O)[O-])cc1: 411

C8H13BrOS (±0.9 kJ/mol):

O[C@@H](Br)[C@@H]1CCC[C@H]2SC[C@@H]12: 0
O[C@@H](Br)[C@@H]1CCC[C@@H]2SC[C@H]12: 4
O[C@@H](Br)[C@@H]1CCC[C@@H]2SC[C@@H]12: 15
O[C@@H](Br)[C@@H]1CCC[C@H]2SC[C@H]12: 27